Reaction thermochemistry, calculated (gas phase, 298.15 K, machine-learned potential, ±0.6 kcal/mol)

| reaction | type | reaction enthalpy (kcal/mol) | ΔG (kcal/mol) |
| --- | --- | --- | --- |
| CCC=CCC(=O)O + O -> CCC(O)CCC(=O)O | addition of water to the C=C bond | -11.1 | 0.3 |
| CCC=CCC(=O)O + Br -> CCCC(Br)CC(=O)O | addition of hydrogen bromide to the C=C bond | -17.6 | -6.6 |
| CCC=CCC(=O)O + [H][H] -> CCCCCC(=O)O | hydrogenation of the C=C bond | -28.9 | -20.4 |
| CCC=CCC(=O)O + Cl -> CCC(Cl)CCC(=O)O | addition of hydrogen chloride to the C=C bond | -17.0 | -5.6 |
| CCC=CCC(C)=O + ClCl -> CCC=CCC(=O)CCl + Cl | chlorination of a saturated carbon | -25.3 | -24.4 |
| CCC=CCC(C)=O + Cl -> CCCC(Cl)CC(C)=O | addition of hydrogen chloride to the C=C bond | -16.2 | -5.3 |
| CCC=CCC(C)=O + O -> CCC=CCC(C)(O)O | hydration of the carbonyl group | -7.2 | 5.3 |
| CCC=CCC(C)=O + CO -> CCC=CCC(C)(O)OC | addition of methanol to the carbonyl group | -10.6 | 3.1 |
| CCC=CCF + Br -> CCCC(Br)CF | addition of hydrogen bromide to the C=C bond | -17.9 | -7.2 |
| CCC=CCF + [H][H] -> CCCCCF | hydrogenation of the C=C bond | -29.4 | -20.8 |
| CCC=CCF + Cl -> CCC(Cl)CCF | addition of hydrogen chloride to the C=C bond | -17.4 | -6.5 |
| CCC=CCF + ClCl -> CC(Cl)C=CCF + Cl | chlorination of a saturated carbon | -30.5 | -30.2 |
| CCC=CN + Br -> CCCC(N)Br | addition of hydrogen bromide to the C=C bond | -18.6 | -7.9 |
| CCC=CN + ClCl -> CC(Cl)C=CN + Cl | chlorination of a saturated carbon | -32.3 | -31.8 |
| CCC=CN + O -> CCC(O)CN | addition of water to the C=C bond | -9.1 | 2.6 |
| CCC=CN + ClCl -> NC=CCCCl + Cl | chlorination of a saturated carbon | -30.0 | -29.1 |
| CCC=CN(C)C + O -> CCCC(O)N(C)C | addition of water to the C=C bond | -10.0 | 1.6 |
| CCC=CN(C)C + BrBr -> CCC(Br)C(Br)N(C)C | addition of bromine to the C=C bond | -31.4 | -19.6 |
| CCC=CN(C)C + C=CC=C -> CCC1CC=CCC1N(C)C | Diels-Alder reaction with 1,3-butadiene | -33.5 | -18.2 |
| CCC=CN(C)C + C -> CC + CC=CN(C)C | exchange of groups with methane | 2.6 | 2.0 |
| CCC=COC + Br -> CCCC(Br)OC | addition of hydrogen bromide to the C=C bond | -18.3 | -7.9 |
| CCC=COC + C -> CC + CC=COC | exchange of groups with methane | 2.6 | 1.9 |
| CCC=COC + C=CC=C -> CCC1CC=CCC1OC | Diels-Alder reaction with 1,3-butadiene | -37.3 | -22.9 |
| CCC=COC + ClCl -> COC=CCCCl + Cl | chlorination of a saturated carbon | -29.1 | -28.6 |
| CCC=CON=O + Br -> CCCC(Br)ON=O | addition of hydrogen bromide to the C=C bond | -16.5 | -5.8 |
| CCC=CON=O + O -> CCC(O)CON=O | addition of water to the C=C bond | -10.4 | 1.1 |
| CCC=CON=O + BrBr -> CCC(Br)C(Br)ON=O | addition of bromine to the C=C bond | -28.0 | -16.3 |
| CCC=CON=O + Cl -> CCCC(Cl)ON=O | addition of hydrogen chloride to the C=C bond | -15.3 | -4.6 |
| CCC=COP(=O)(OC)OC + ClCl -> COP(=O)(OC)OC=CC(C)Cl + Cl | chlorination of a saturated carbon | -30.4 | -29.6 |
| CCC=COP(=O)(OC)OC + Cl -> CCCC(Cl)OP(=O)(OC)OC | addition of hydrogen chloride to the C=C bond | -16.2 | -4.6 |
| CCC=COP(=O)(OC)OC + O -> CCCC(O)OP(=O)(OC)OC | addition of water to the C=C bond | -20.2 | -8.1 |
| CCC=COP(=O)(OC)OC + C -> C=COP(=O)(OC)OC + CCC | exchange of groups with methane | 4.6 | 2.9 |
| CCC=COS(C)(=O)=O + Cl -> CCCC(Cl)OS(C)(=O)=O | addition of hydrogen chloride to the C=C bond | -16.7 | -5.3 |
| CCC=COS(C)(=O)=O + C=CC=C -> CCC1CC=CCC1OS(C)(=O)=O | Diels-Alder reaction with 1,3-butadiene | -42.7 | -27.5 |
| CCC=COS(C)(=O)=O + ClCl -> CCC=COS(=O)(=O)CCl + Cl | chlorination of a saturated carbon | -21.6 | -20.9 |
| CCC=COS(C)(=O)=O + [H][H] -> CCCCOS(C)(=O)=O | hydrogenation of the C=C bond | -29.1 | -20.7 |
| CCC=CSC + OO -> CCC=CS(C)=O + O | oxidation of the sulfur atom with hydrogen peroxide | -51.5 | -49.4 |
| CCC=CSC + Br -> CCC(Br)CSC | addition of hydrogen bromide to the C=C bond | -16.9 | -5.5 |
| CCC=CSC + Br -> CCCC(Br)SC | addition of hydrogen bromide to the C=C bond | -16.2 | -5.2 |
| CCC=Cc1ccc(C#N)cc1 + O -> CCC=Cc1ccc(C(N)=O)cc1 | addition of water to the C≡N bond | -17.2 | -5.8 |
| CCC=Cc1ccc(C#N)cc1 + ClCl -> CC(Cl)C=Cc1ccc(C#N)cc1 + Cl | chlorination of a saturated carbon | -30.4 | -29.6 |
| CCC=Cc1ccc(C#N)cc1 + O -> CCC(O)Cc1ccc(C#N)cc1 | addition of water to the C=C bond | -9.1 | 2.5 |
| CCC=Cc1ccc(C#N)cc1 + [H][H] -> CCCCc1ccc(C#N)cc1 | hydrogenation of the C=C bond | -26.2 | -17.5 |
| CCC=Cc1ccncc1 + BrBr -> CCC(Br)C(Br)c1ccncc1 | addition of bromine to the C=C bond | -25.7 | -13.5 |
| CCC=Cc1ccncc1 + Br -> CCCC(Br)c1ccncc1 | addition of hydrogen bromide to the C=C bond | -13.9 | -3.0 |
| CCC=Cc1ccncc1 + Cl -> CCC(Cl)Cc1ccncc1 | addition of hydrogen chloride to the C=C bond | -13.7 | -2.7 |
| CCC=Cc1ccncc1 + O[N+](=O)[O-] -> CCC=Cc1ccnc([N+](=O)[O-])c1 + O | nitration of the aromatic ring with nitric acid | -29.3 | -27.9 |